Reaction energies (calculated, gas phase, 298.15 K, ±1.7 to 4 kJ/mol)

reaction	heat of reaction (kJ/mol)
C#CCCC(=O)OO + C -> C#CCC + CC(=O)OO	5.8
C#CCCC(=O)OO + ClCl -> C#CC(Cl)CC(=O)OO + Cl	-107.0
C#CCCC(=O)OO + [H][H] -> C=CCCC(=O)OO	-171.5
C#CCCC(=O)OO + ClCl -> C#CCC(Cl)C(=O)OO + Cl	-103.4
O=CCCO + ClCl -> O=CC(Cl)CO + Cl	-115.1
O=CCCO + CN -> CN=CCCO + O	-25.1
O=CCCO + [H][H] -> OCCCO	-68.2
O=CCCO + C -> C=O + CCCO	52.6
CC(=O)c1nc(C#N)co1 + C#N -> CC(O)(C#N)c1nc(C#N)co1	-34.5
CC(=O)c1nc(C#N)co1 + NO -> CC(=NO)c1nc(C#N)co1 + O	-45.1
CC(=O)c1nc(C#N)co1 + O -> CC(=O)c1nc(C(N)=O)co1	-100.0
CC(=O)c1nc(C#N)co1 + [H][H] -> CC(O)c1nc(C#N)co1	-69.5
CC(N)=CCl + Cl -> CC(N)C(Cl)Cl	-25.6
CC(N)=CCl + O -> CC(N)(O)CCl	-50.4
CC(N)=CCl + Br -> CC(N)C(Cl)Br	-32.2
CC(N)=CCl + Cl -> CC(N)(Cl)CCl	-55.2
CCC(=O)CCC=O + [H][H] -> CCC(O)CCC=O	-51.1
CCC(=O)CCC=O + NO -> CCC(=O)CCC=NO + O	-49.7
CCC(=O)CCC=O + O -> CCC(=O)CCC(O)O	-32.7
CCC(=O)CCC=O + O -> CCC(O)(O)CCC=O	-16.4
CCC=C(c1ccc(F)cc1)C1CC1 + C -> CC1CC1 + CCC=Cc1ccc(F)cc1	15.5
CCC=C(c1ccc(F)cc1)C1CC1 + ClCl -> CCC=C(c1ccc(F)cc1Cl)C1CC1 + Cl	-119.9
CCC=C(c1ccc(F)cc1)C1CC1 + O -> CCCC(O)(c1ccc(F)cc1)C1CC1	-39.6
CCC=C(c1ccc(F)cc1)C1CC1 + ClCl -> CCC=C(c1ccc(F)cc1)C1(Cl)CC1 + Cl	-126.1